Geometry (computed, isolated molecules, Å, at the energy minimum)

**CC(C)(C)[C@@H]1CO[C@H]2O[C@@H](C(=O)Nc3nc[nH]n3)[C@@H]2C1, C13H20N4O3**

Rotational constants (GHz): 0.811, 0.137, 0.133

40
CC(C)(C)[C@@H]1CO[C@H]2O[C@@H](C(=O)Nc3nc[nH]n3)[C@@H]2C1 C13H20N4O3
C -4.02 0.43 1.40
H 0.04 1.81 1.40
O 3.22 0.84 -1.79
H 2.77 -2.14 -0.87
C 4.19 -3.32 -4.13
H -1.65 2.70 2.50
H -1.85 -0.04 -0.13
H -1.18 -0.36 2.83
H -2.24 3.06 0.07
C 2.27 0.00 0.21
N 4.38 -2.09 -4.62
H -0.43 1.92 -0.30
O 2.11 -1.27 0.94
H -4.89 1.07 1.55
H -3.96 -0.24 2.26
H 2.82 0.73 0.81
C 3.58 -1.90 -2.73
H -3.96 2.87 0.38
N 3.99 -1.14 -3.73
H -2.21 -1.40 1.82
C -0.27 1.23 0.53
C 2.92 -0.14 -1.14
H 0.38 -0.45 -0.61
C -1.34 -0.75 1.82
H 4.76 -1.80 -5.51
C -3.04 2.33 0.16
H 4.44 -4.22 -4.67
N 3.68 -3.25 -2.92
C 0.84 -0.78 1.39
C -2.51 2.04 2.57
H -2.36 1.36 3.40
C -2.76 1.30 1.25
H -3.17 1.85 -0.82
H 1.00 -0.25 2.34
C 0.73 0.15 0.23
N 3.06 -1.44 -1.53
C -1.56 0.42 0.82
H -4.18 -0.18 0.51
O -0.23 -1.64 1.51
H -3.38 2.65 2.81

**CC(C)(C)C/C=C/C(=O)CCl, C9H15ClO**

Rotational constants (GHz): 1.528, 0.475, 0.407

26
CC(C)(C)C/C=C/C(=O)CCl C9H15ClO
C 1.07 -3.51 0.60
H -1.68 -0.04 0.72
H 1.43 1.97 1.25
H 1.23 -0.90 0.39
C 0.44 0.65 -0.95
H 0.54 3.36 -0.71
H -0.98 3.59 0.14
H 1.42 1.11 -1.12
H -0.98 2.91 -1.49
H 2.04 -3.02 0.61
O -0.13 -4.14 -1.33
C 0.41 1.60 1.39
C 0.31 -3.21 -0.68
H -0.09 0.66 -1.91
C 0.12 -1.82 -1.13
H -2.30 1.60 0.95
Cl 0.17 -2.94 2.03
H -2.27 0.88 -0.66
H 0.47 0.63 1.87
C -0.33 1.53 0.06
C -0.44 2.93 -0.54
H -0.47 -1.71 -2.02
C -1.73 0.95 0.28
H 1.19 -4.58 0.68
H -0.10 2.28 2.07
C 0.64 -0.76 -0.51

**CP(C)C1=C[C@@H]1C1CC1, C8H13P**

Rotational constants (GHz): 2.683, 0.797, 0.736

22
CP(C)C1=C[C@@H]1C1CC1 C8H13P
C 0.24 1.54 0.38
H 0.15 1.77 -2.06
H 3.61 1.15 1.20
H -3.25 -1.85 -1.48
H -0.67 -1.95 0.58
C 2.17 -0.19 0.16
C -2.47 -1.10 -1.56
C 2.80 1.13 0.48
H 2.88 1.86 -0.32
H -0.01 2.46 0.91
P -2.33 -0.21 0.05
C -0.89 0.78 -0.28
H 1.33 0.60 2.03
H -1.22 -1.08 2.02
C 1.42 0.82 0.97
H 1.83 -0.34 -0.86
H -2.75 -0.39 -2.33
C -0.09 1.45 -1.07
H -1.53 -1.57 -1.84
H -2.26 -2.29 1.29
C -1.53 -1.51 1.08
H 2.55 -1.07 0.65

**CC(=O)[C@@](/C=N/O)(CC=O)Sc1nc(S(C)(=O)=O)[nH]c1[C@@H](N)NN, C11H18N6O5S2**

Rotational constants (GHz): 0.269, 0.160, 0.120

42
CC(=O)[C@@](/C=N/O)(CC=O)Sc1nc(S(C)(=O)=O)[nH]c1[C@@H](N)NN C11H18N6O5S2
C 0.50 1.04 -2.57
H -0.16 3.29 -0.90
O -3.59 -2.23 -2.45
C -2.05 -0.93 -0.91
H -4.33 -1.22 0.83
C -0.60 0.45 -0.19
C -4.65 -1.44 -0.19
H -0.15 -1.20 2.19
C 1.53 0.14 1.55
N 0.05 3.26 -1.90
N 1.33 -1.05 3.62
H 2.21 -2.43 -0.76
H -0.82 1.91 -3.79
H 2.12 -2.61 1.02
S 0.31 1.40 0.96
H 1.01 -2.03 5.17
H -4.96 -0.53 -0.71
O 2.72 3.02 3.32
N -0.20 1.11 -3.84
N -1.60 -0.41 0.21
C 2.06 -0.59 0.29
C 0.81 -0.78 2.49
O -2.88 -3.32 -0.33
H -1.60 -0.66 -2.97
N -1.41 -0.45 -2.00
C 2.68 0.91 2.20
H 1.34 0.35 -2.68
S -3.30 -2.16 -1.05
H 0.40 4.16 -2.16
H -5.44 -2.18 -0.20
O 0.52 -1.92 4.35
H 0.47 1.31 -4.57
H 3.25 1.43 1.43
C -0.46 0.43 -1.57
H 1.46 1.58 3.95
N 1.08 2.31 -2.17
H 3.33 0.19 2.70
C 1.76 -2.05 0.15
C 2.24 1.92 3.24
O 2.70 0.02 -0.53
H 1.67 2.16 -1.36
H 0.67 -2.20 0.12

**CC(=O)[C@@](/C=N\O)(CC=O)Sc1nc(S(C)(=O)=O)[nH]c1[C@@H](N)NN, C11H18N6O5S2**

Rotational constants (GHz): 0.301, 0.155, 0.121

42
CC(=O)[C@@](/C=N\O)(CC=O)Sc1nc(S(C)(=O)=O)[nH]c1[C@@H](N)NN C11H18N6O5S2
C 0.97 0.54 1.75
O -0.52 1.84 3.81
H -1.42 0.12 4.31
C 1.93 1.50 2.51
H 0.77 -0.84 3.39
S -3.37 -2.62 -1.02
H -0.48 2.58 -2.00
C 1.93 2.97 2.22
H 1.28 -0.34 -4.44
O -3.12 -3.33 -2.24
N 0.45 -0.36 -3.87
C -0.76 0.15 -0.37
O 2.64 0.99 3.34
N 0.03 2.30 -2.83
H 0.37 3.14 -3.28
H 2.13 3.15 1.17
H -1.18 -1.78 -2.83
C 0.12 -0.22 2.76
C -3.02 -3.67 0.35
N 2.77 -0.30 0.21
H -0.19 0.33 -4.26
H -3.05 -3.06 1.25
N -1.20 -1.27 -1.96
H 1.49 1.72 -1.56
H 2.68 3.44 2.84
N 1.17 1.50 -2.49
C -2.08 -1.42 -0.94
H 0.95 3.38 2.46
H 1.48 -1.52 1.06
H -2.05 -4.13 0.20
C -0.35 -0.27 -1.62
H -3.81 -4.42 0.36
N -1.86 -0.59 0.05
C 0.80 0.10 -2.54
O 3.10 1.06 0.11
C 1.77 -0.48 0.98
H 1.68 -0.46 -2.20
S -0.12 1.47 0.58
C -0.68 0.65 3.69
O -4.62 -1.99 -0.79
H -0.57 -0.89 2.24
H 3.91 1.04 -0.41

**CC(=O)[C@@](/C=N\O)(CC=O)Sc1nc(S(C)(=O)=O)[nH]c1[C@H](N)NN, C11H18N6O5S2**

Rotational constants (GHz): 0.258, 0.169, 0.119

42
CC(=O)[C@@](/C=N\O)(CC=O)Sc1nc(S(C)(=O)=O)[nH]c1[C@H](N)NN C11H18N6O5S2
C 1.15 1.89 0.59
S 0.88 -3.97 -0.45
H -3.65 1.62 -2.28
H 0.57 1.18 -1.36
N -3.96 0.66 -2.15
H -0.75 3.74 -0.23
C 2.45 1.04 0.54
H 3.80 4.35 0.16
O 2.15 -3.76 -1.07
H -3.88 -1.76 -0.08
O -1.55 2.57 -1.65
C 1.34 3.18 1.35
C 0.15 -2.42 -0.05
O 2.83 0.60 -0.51
C -0.29 -0.48 0.70
O -0.16 -4.68 -1.13
H 1.42 2.72 -1.36
H -4.61 -0.33 0.06
C 3.13 0.74 1.85
O 3.14 3.65 0.16
N 2.27 4.04 1.17
N 0.65 -1.49 0.72
N -2.82 -0.16 -1.83
N -1.07 -2.09 -0.54
H 2.68 -0.16 2.26
C 0.66 2.13 -0.84
H 1.80 -4.02 1.70
C -0.64 2.87 -0.90
C 1.14 -4.68 1.14
H 3.02 1.54 2.57
N -3.76 -0.83 0.30
H -4.33 0.33 -3.03
H 0.19 -4.81 1.64
H -1.62 -2.65 -1.17
H 0.64 3.45 2.14
H 4.18 0.55 1.65
C -1.37 -0.84 -0.07
C -2.67 -0.17 -0.38
H -1.99 0.26 -2.23
H -2.61 0.85 0.02
S -0.11 1.00 1.60
H 1.62 -5.64 0.96